**Conformers (calculated, gas phase, atoms numbered as in the SMILES, hydrogens last, machine-learned potential, ±0.1 kcal/mol)**

**O=C(O)C[C@H]1NC(=O)[C@H]1OC(F)(F)F**

| conformer | shape | energy above the lowest (kcal/mol) |
| --- | --- | --- |
| 1 | O1-C2-O3-H15 -1°; O1-C2-C4-C5 -8°; C2-C4-C5-N6 64°; C7-C9-O10-C11 -161°; C9-O10-C11-F12 -177° | 0.00 |
| 2 | O1-C2-O3-H15 -1°; O1-C2-C4-C5 -8°; C2-C4-C5-N6 65°; C7-C9-O10-C11 -105°; C9-O10-C11-F12 -64° | 0.81 |
| 3 | O1-C2-O3-H15 1°; O1-C2-C4-C5 -11°; C2-C4-C5-N6 -173°; C7-C9-O10-C11 -104°; C9-O10-C11-F12 -62° | 1.99 |
| 4 | O1-C2-O3-H15 1°; O1-C2-C4-C5 139°; C2-C4-C5-N6 75°; C7-C9-O10-C11 -159°; C9-O10-C11-F12 64° | 2.20 |

**O=C(O)C[C@H]1NC(=O)[C@@H]1OC(F)(F)F**

| conformer | shape | energy above the lowest (kcal/mol) |
| --- | --- | --- |
| 1 | O1-C2-O3-H15 0°; O1-C2-C4-C5 -8°; C2-C4-C5-N6 65°; C7-C9-O10-C11 104°; C9-O10-C11-F12 64° | 0.00 |
| 2 | O1-C2-O3-H15 0°; O1-C2-C4-C5 -65°; C2-C4-C5-N6 -48°; C7-C9-O10-C11 171°; C9-O10-C11-F12 -64° | 1.04 |
| 3 | O1-C2-O3-H15 0°; O1-C2-C4-C5 -6°; C2-C4-C5-N6 65°; C7-C9-O10-C11 -64°; C9-O10-C11-F12 -81° | 1.35 |
| 4 | O1-C2-O3-H15 1°; O1-C2-C4-C5 8°; C2-C4-C5-N6 -170°; C7-C9-O10-C11 106°; C9-O10-C11-F12 63° | 2.18 |

**O=C(O)C[C@H]1NC(=O)[C@@H]1[SiH3]**

| conformer | shape | energy above the lowest (kcal/mol) |
| --- | --- | --- |
| 1 | O1-C2-O3-H11 0°; O1-C2-C4-C5 -5°; C2-C4-C5-N6 66° | 0.00 |
| 2 | O1-C2-O3-H11 0°; O1-C2-C4-C5 -1°; C2-C4-C5-N6 -174° | 1.24 |
| 3 | O1-C2-O3-H11 0°; O1-C2-C4-C5 147°; C2-C4-C5-N6 74° | 1.86 |